## Computed conformers of C[C@H](O)[C@@H]1Cc2cccc(CN)c2N1 (gas phase, atoms numbered as in the SMILES, hydrogens last, from a machine-learned potential, ±0.4 kJ/mol)

conformer	shape	energy above the lowest (kJ/mol)
1	C1-C2-O3-H19 -80°; C1-C2-C4-C5 -174°; C9-C10-C11-N12 125°; C10-C11-N12-H28 178°; hydrogen bond N14-H···N12 2.28 Å	0.00
2	C1-C2-O3-H19 176°; C1-C2-C4-C5 -70°; C9-C10-C11-N12 125°; C10-C11-N12-H28 177°; hydrogen bond N14-H···N12 2.28 Å	2.87
3	C1-C2-O3-H19 51°; C1-C2-C4-C5 55°; C9-C10-C11-N12 -124°; C10-C11-N12-H28 65°	12.26
4	C1-C2-O3-H19 -81°; C1-C2-C4-C5 -176°; C9-C10-C11-N12 -148°; C10-C11-N12-H28 176°	12.31
5	C1-C2-O3-H19 -79°; C1-C2-C4-C5 -175°; C9-C10-C11-N12 -109°; C10-C11-N12-H28 60°	12.66